Calculated enthalpies of isomers (isolated molecules, 298.15 K):

**C3H4FNO4 (±0.4 kcal/mol)**

isomer: enthalpy above the lowest of these (kcal/mol)
- O=C(CF)OC[N+](=O)[O-]: 41.4
- O=C(C[N+](=O)[O-])OCF: 38.0
- COC(=O)N(F)C(=O)O: 7.1
- O=C(O)C(NF)C(=O)O: 0.0

**C14H25N7O2 (±0.3 kcal/mol)**

- CN(C)c1ncc(/N=N/[C@@]2(CCO)CCC[C@@](C)(NO)C2)nn1: 2.3
- CN(C)c1ncc(/N=N/[C@@]2(CCO)CCC[C@](C)(NO)C2)nn1: 0.0

**C10H11NO2 (±0.2 kcal/mol)**

- C#CC[C@@H]1C(=O)NC(=O)[C@@H]1CC=C: 1.9
- C#CC[C@@H]1C(=O)NC(=O)[C@H]1CC=C: 0.0

**C6H9N3O2 (±0.5 kcal/mol)**

- CN(C)c1coc(C(N)=O)n1: 10.0
- CC(=O)Nc1nc(CN)co1: 3.5
- CN(C)c1nc(C(N)=O)co1: 2.2
- CC(=O)Nc1coc(CN)n1: 1.2
- COc1cc(N)nc(OC)n1: 0.0